Dissociation curves, calculated (gas phase, molecules kept rigid in the shapes that they have in contact, zero with the same shapes far apart, machine-learned potential, ±0.1 kcal/mol):

C[P@@H]C(C)=O and OC=O, O···H

distance (Å): energy (kcal/mol)
- 1.35: -3.1
- 1.55: -9.2
- 1.75: -10.5
- 1.95: -9.8
- 2.15: -8.5
- 2.45: -6.4
- 2.75: -4.7
- 3.25: -2.9
- 3.75: -1.8
- 4.75: -0.8
- 5.75: -0.4
- 7.75: -0.2

NCC(=O)Cl and CC, C···C

- 3.09: -0.9
- 3.29: -2.2
- 3.49: -2.5
- 3.69: -2.3
- 3.89: -2.0
- 4.19: -1.5
- 4.49: -1.1
- 4.99: -0.6
- 5.49: -0.3
- 6.49: -0.1
- 7.49: -0.1
- 9.49: 0.0